Conformers (calculated, gas phase, atoms numbered as in the SMILES, hydrogens last, from a machine-learned potential, ±0.004 eV)

C=C[C@@H](NC(C)=O)OC/C=C\C(F)(F)F:

conformer,shape,energy above the lowest (eV)
1,C1-C2-C3-N4 -123°; C2-C3-N4-C5 -138°; C3-N4-C5-C6 -180°; C2-C3-O8-C9 169°; C3-O8-C9-C10 180°,0.000
2,C1-C2-C3-N4 21°; C2-C3-N4-C5 -141°; C3-N4-C5-C6 -175°; C2-C3-O8-C9 170°; C3-O8-C9-C10 -176°,0.002
3,C1-C2-C3-N4 -116°; C2-C3-N4-C5 -156°; C3-N4-C5-C6 -172°; C2-C3-O8-C9 91°; C3-O8-C9-C10 83°,0.021
4,C1-C2-C3-N4 111°; C2-C3-N4-C5 -138°; C3-N4-C5-C6 177°; C2-C3-O8-C9 172°; C3-O8-C9-C10 -176°,0.034
5,C1-C2-C3-N4 20°; C2-C3-N4-C5 -139°; C3-N4-C5-C6 -174°; C2-C3-O8-C9 168°; C3-O8-C9-C10 173°,0.055

C=C[C@@H](NC(C)=O)OC/C=C\CC(C)=O:

conformer,shape,energy above the lowest (eV)
1,C1-C2-C3-N4 -127°; C2-C3-N4-C5 -134°; C3-N4-C5-C6 -177°; C2-C3-O8-C9 164°; C3-O8-C9-C10 165°; hydrogen bond N4-H···O15 2.08 Å,0.000
2,C1-C2-C3-N4 18°; C2-C3-N4-C5 -132°; C3-N4-C5-C6 -173°; C2-C3-O8-C9 163°; C3-O8-C9-C10 -78°,0.100
3,C1-C2-C3-N4 112°; C2-C3-N4-C5 -144°; C3-N4-C5-C6 179°; C2-C3-O8-C9 151°; C3-O8-C9-C10 -81°,0.149
4,C1-C2-C3-N4 113°; C2-C3-N4-C5 -135°; C3-N4-C5-C6 -179°; C2-C3-O8-C9 158°; C3-O8-C9-C10 -80°,0.150
5,C1-C2-C3-N4 -118°; C2-C3-N4-C5 -79°; C3-N4-C5-C6 -179°; C2-C3-O8-C9 96°; C3-O8-C9-C10 173°; hydrogen bond N4-H···O15 2.02 Å,0.197

C=C[C@@H](NC(C)=O)OC/C=C\CCl:

conformer,shape,energy above the lowest (eV)
1,C1-C2-C3-N4 112°; C2-C3-N4-C5 -134°; C3-N4-C5-C6 177°; C2-C3-O8-C9 160°; C3-O8-C9-C10 -77°,0.000
2,C1-C2-C3-N4 22°; C2-C3-N4-C5 -139°; C3-N4-C5-C6 180°; C2-C3-O8-C9 168°; C3-O8-C9-C10 -65°,0.035
3,C1-C2-C3-N4 123°; C2-C3-N4-C5 -155°; C3-N4-C5-C6 -173°; C2-C3-O8-C9 71°; C3-O8-C9-C10 61°,0.066
4,C1-C2-C3-N4 22°; C2-C3-N4-C5 -139°; C3-N4-C5-C6 -177°; C2-C3-O8-C9 169°; C3-O8-C9-C10 -171°,0.070
5,C1-C2-C3-N4 -139°; C2-C3-N4-C5 -153°; C3-N4-C5-C6 -172°; C2-C3-O8-C9 -76°; C3-O8-C9-C10 -88°,0.084